**Bond dissociation enthalpies of SCNc1cccc(Br)c1 (calculated, gas phase, 298.15 K, ±2 kJ/mol)**

bond: radicals formed | bond dissociation enthalpy (kJ/mol)
- C-S: sulfanyl radical ([SH]) + [CH2]Nc1cccc(Br)c1 | 280.6
- C-N: [CH2]S + [NH]c1cccc(Br)c1 | 288.5
- C-Br: SCNc1c[c]ccc1 + bromine atom ([Br]) | 343.9
- S-H: [S]CNc1cccc(Br)c1 + hydrogen atom ([H]) | 368.0
- C-H: S[CH]Nc1cccc(Br)c1 + hydrogen atom ([H]) | 374.2
- N-H: SC[N]c1cccc(Br)c1 + hydrogen atom ([H]) | 378.2
- C-N: [NH]CS + Brc1c[c]ccc1 | 423.5
- C-H: SCNc1c[c]cc(Br)c1 + hydrogen atom ([H]) | 471.4
- C-H: SCNc1[c]ccc(Br)c1 + hydrogen atom ([H]) | 472.2
- C-H: SCNc1[c]c(Br)ccc1 + hydrogen atom ([H]) | 474.1
- C-H: SCNc1cc[c]c(Br)c1 + hydrogen atom ([H]) | 481.7